**Computed conformers (gas phase, atoms numbered as in the SMILES, hydrogens last, from a machine-learned potential, ±0.1 kcal/mol)**

**C/C=C\CO**

{"conformer": "1", "shape": "C2-C3-C4-O5 -119°; C3-C4-O5-H13 52°", "relative_energy_kcal_per_mol": 0.00}
{"conformer": "2", "shape": "C2-C3-C4-O5 -66°; C3-C4-O5-H13 -46°", "relative_energy_kcal_per_mol": 1.01}
{"conformer": "3", "shape": "C2-C3-C4-O5 -130°; C3-C4-O5-H13 -171°", "relative_energy_kcal_per_mol": 1.10}
{"conformer": "4", "shape": "C2-C3-C4-O5 -28°; C3-C4-O5-H13 -178°", "relative_energy_kcal_per_mol": 2.82}

**FC(F)(F)O/C(=C\[C@H]1CO1)C1CC1**

{"conformer": "1", "shape": "F1-C2-O5-C6 -67°; C2-O5-C6-C7 -102°; C6-C7-C8-C9 146°; O5-C6-C11-C12 -170°", "relative_energy_kcal_per_mol": 0.00}
{"conformer": "2", "shape": "F1-C2-O5-C6 -44°; C2-O5-C6-C7 134°; C6-C7-C8-C9 149°; O5-C6-C11-C12 -145°", "relative_energy_kcal_per_mol": 0.28}
{"conformer": "3", "shape": "F1-C2-O5-C6 165°; C2-O5-C6-C7 -132°; C6-C7-C8-C9 71°; O5-C6-C11-C12 145°", "relative_energy_kcal_per_mol": 2.09}

**C=C(C)Cc1cccc(Cl)c1**

{"conformer": "1", "shape": "C1-C2-C4-C5 -116°; C2-C4-C5-C6 -121°", "relative_energy_kcal_per_mol": 0.00}
{"conformer": "2", "shape": "C1-C2-C4-C5 -117°; C2-C4-C5-C6 71°", "relative_energy_kcal_per_mol": 0.07}
{"conformer": "3", "shape": "C1-C2-C4-C5 0°; C2-C4-C5-C6 -89°", "relative_energy_kcal_per_mol": 0.26}

**C[C@H](O)[C@H](O)C1CC1**

{"conformer": "1", "shape": "C1-C2-O3-H13 -174°; C1-C2-C4-O5 179°; C2-C4-O5-H15 -162°; C2-C4-C6-C7 -167°; hydrogen bond O3-H···O5 2.24 Å", "relative_energy_kcal_per_mol": 0.00}
{"conformer": "2", "shape": "C1-C2-O3-H13 -75°; C1-C2-C4-O5 64°; C2-C4-O5-H15 180°; C2-C4-C6-C7 -153°; hydrogen bond O3-H···O5 2.25 Å", "relative_energy_kcal_per_mol": 1.05}
{"conformer": "3", "shape": "C1-C2-O3-H13 -61°; C1-C2-C4-O5 -180°; C2-C4-O5-H15 -34°; C2-C4-C6-C7 86°; hydrogen bond O5-H···O3 2.17 Å", "relative_energy_kcal_per_mol": 1.37}
{"conformer": "4", "shape": "C1-C2-O3-H13 44°; C1-C2-C4-O5 62°; C2-C4-O5-H15 50°; C2-C4-C6-C7 163°; hydrogen bond O5-H···O3 2.24 Å", "relative_energy_kcal_per_mol": 1.41}
{"conformer": "5", "shape": "C1-C2-O3-H13 167°; C1-C2-C4-O5 63°; C2-C4-O5-H15 40°; C2-C4-C6-C7 -151°; hydrogen bond O5-H···O3 2.23 Å", "relative_energy_kcal_per_mol": 1.77}

**C[C@H](O)[C@@H](O)C1CC1**

{"conformer": "1", "shape": "C1-C2-O3-H13 -169°; C1-C2-C4-O5 174°; C2-C4-O5-H15 173°; C2-C4-C6-C7 164°; hydrogen bond O3-H···O5 2.16 Å", "relative_energy_kcal_per_mol": 0.00}
{"conformer": "2", "shape": "C1-C2-O3-H13 -72°; C1-C2-C4-O5 66°; C2-C4-O5-H15 160°; C2-C4-C6-C7 162°", "relative_energy_kcal_per_mol": 0.51}
{"conformer": "3", "shape": "C1-C2-O3-H13 177°; C1-C2-C4-O5 64°; C2-C4-O5-H15 35°; C2-C4-C6-C7 -89°; hydrogen bond O5-H···O3 2.21 Å", "relative_energy_kcal_per_mol": 0.95}
{"conformer": "4", "shape": "C1-C2-O3-H13 -165°; C1-C2-C4-O5 171°; C2-C4-O5-H15 89°; C2-C4-C6-C7 97°; hydrogen bond O3-H···O5 2.16 Å", "relative_energy_kcal_per_mol": 0.97}
{"conformer": "5", "shape": "C1-C2-O3-H13 45°; C1-C2-C4-O5 63°; C2-C4-O5-H15 51°; C2-C4-C6-C7 157°; hydrogen bond O5-H···O3 2.25 Å", "relative_energy_kcal_per_mol": 1.77}

**CO[C@](O)(CC(C)=O)CC(=O)O**

{"conformer": "1", "shape": "C1-O2-C3-O4 -54°; O2-C3-O4-H16 -76°; O2-C3-C5-C6 58°; C3-C5-C6-C7 -123°; O2-C3-C9-C10 43°; hydrogen bond O4-H···O8 1.90 Å", "relative_energy_kcal_per_mol": 0.00}
{"conformer": "2", "shape": "C1-O2-C3-O4 -53°; O2-C3-O4-H16 -75°; O2-C3-C5-C6 63°; C3-C5-C6-C7 -137°; O2-C3-C9-C10 -177°; hydrogen bond O4-H···O8 1.86 Å", "relative_energy_kcal_per_mol": 0.21}
{"conformer": "3", "shape": "C1-O2-C3-O4 45°; O2-C3-O4-H16 72°; O2-C3-C5-C6 -55°; C3-C5-C6-C7 95°; O2-C3-C9-C10 -63°; hydrogen bond O4-H···O11 1.90 Å", "relative_energy_kcal_per_mol": 0.55}
{"conformer": "4", "shape": "C1-O2-C3-O4 60°; O2-C3-O4-H16 -167°; O2-C3-C5-C6 -175°; C3-C5-C6-C7 144°; O2-C3-C9-C10 64°; hydrogen bond O4-H···O8 1.95 Å", "relative_energy_kcal_per_mol": 0.97}
{"conformer": "5", "shape": "C1-O2-C3-O4 59°; O2-C3-O4-H16 68°; O2-C3-C5-C6 -179°; C3-C5-C6-C7 -100°; O2-C3-C9-C10 -51°", "relative_energy_kcal_per_mol": 2.13}